## Calculated geometry (gas phase, Å, at the energy minimum)

43
C18H23NO
H -0.06 -0.14 -0.14
C 0.01 0.01 2.41
H -3.07 -1.54 3.39
C 2.38 2.35 -2.16
C 2.12 3.38 -3.05
C 0.66 -0.73 -0.72
C 0.10 2.26 -3.72
H 0.69 -1.63 -2.67
H -0.79 2.22 -4.33
H 0.88 0.41 1.89
C 1.09 -1.92 0.08
H -1.45 1.03 1.20
C -1.21 0.90 2.26
C 0.97 3.34 -3.83
C -0.04 -1.15 -2.02
H -0.82 -1.87 -1.81
C -1.72 -1.73 1.70
O 0.30 -0.23 3.80
H 0.75 4.13 -4.53
H -0.99 -0.18 -3.70
H 2.63 -0.48 -1.50
C -0.01 -1.63 3.67
H -1.95 -2.80 1.73
C 0.36 1.22 -2.82
C -0.63 0.08 -2.71
H 1.79 -2.58 -0.43
H -2.11 0.32 3.94
H 0.85 -2.25 3.93
N -2.36 0.37 2.97
H -0.87 -1.91 4.29
H -1.78 -1.44 0.65
C 1.51 1.26 -2.03
C -2.78 -0.96 2.51
C 0.69 -2.25 1.31
H -3.67 -0.87 1.89
H -1.49 0.42 -2.14
C 1.85 0.16 -1.07
H -0.98 1.89 2.66
H 2.80 4.22 -3.13
C -0.28 -1.49 2.16
H 2.28 0.58 -0.16
H 3.27 2.39 -1.54
H 1.08 -3.16 1.74
SMILES: C(=C/[C@]12CCNC[C@H]1OC2)/[C@@H]1CCc2ccccc2C1

50
C18H29NO2
C 0.95 -0.92 3.80
C 0.56 0.10 -1.05
H 1.07 2.93 2.25
C 1.86 1.16 1.56
C 2.00 1.76 0.20
H -0.19 -1.26 -3.80
H -2.96 1.64 -3.14
H -0.66 -0.78 2.37
H -2.45 -0.53 -3.82
H -3.95 -0.44 -1.16
C -3.46 1.39 -2.20
C 1.09 -0.96 -2.05
H 2.49 -2.41 3.46
H 1.65 1.82 -1.86
C 0.48 0.98 2.08
H -2.99 -1.96 -2.96
H -0.76 1.09 -2.45
H 2.66 2.62 0.13
H 1.75 -0.50 -2.78
H 1.70 -0.25 4.22
C -1.36 -0.95 -2.02
C 1.56 -2.06 2.99
H 0.43 -1.37 4.65
H -4.39 1.97 -2.19
H -3.28 2.03 -0.15
C 3.04 0.31 1.95
H 3.06 -1.03 0.27
H -0.75 0.39 3.68
H 3.12 0.27 3.03
C -2.65 -0.93 -2.82
N 1.35 2.03 2.64
C -3.77 -0.10 -2.19
C -2.64 1.89 -1.02
H 0.43 -0.38 -0.08
C -0.84 0.41 -1.58
C -0.16 -1.56 -2.75
H -0.17 -2.64 -2.72
C 1.44 1.29 -0.93
H -4.69 -0.28 -2.75
O -1.63 1.00 -0.57
C -0.06 -0.10 2.99
O 1.79 -1.78 1.62
H 3.85 -1.68 1.72
H -1.53 -1.50 -1.09
H 0.86 -2.90 2.98
C 3.00 -1.09 1.35
H 3.96 0.80 1.59
H 1.67 -1.72 -1.53
H -2.19 2.86 -1.26
H -0.28 1.33 1.39
SMILES: C(=C/[C@]12CCOCCC[C@H]1N2)/[C@@H]1CC[C@@H]2CCCCO[C@H]21